Computed reaction enthalpies from bond strengths (isolated molecules, 298.15 K, bond dissociation enthalpies in kJ/mol, ±2 kJ/mol)

FC(F)c1ccnnc1 + Cl (hydrogen chloride) → FC(F)c1cnnc(Cl)c1 + [H][H] (hydrogen)
Broken: C-H in FC(F)c1ccnnc1 457, Cl-H in Cl (hydrogen chloride) 431
Formed: C-Cl in FC(F)c1cnnc(Cl)c1 388, H-H in [H][H] (hydrogen) 435
ΔH = 888 - 823 = 65 kJ/mol